## Computed enthalpies of homolysis (isolated molecules, 298.15 K, ±0.5 kcal/mol)

### C#CC=CCNC(C)=O

bond: radicals formed | enthalpy of homolysis (kcal/mol)
- C-C: [C]#C + [CH]=CCNC(C)=O | 138.7
- C-C: [CH]=CC#C + [CH2]NC(C)=O | 97.0
- C-N: C#CC=C[CH2] + CC([NH])=O | 76.8
- C-N: C#CC=CC[NH] + C[C]=O | 96.5
- C-C: C#CC=CCN[C]=O + [CH3] | 88.5
- C-H: [C]#CC=CCNC(C)=O + [H] | 130.2
- C-H: C#C[C]=CCNC(C)=O + [H] | 102.1
- C-H: C#CC=[C]CNC(C)=O + [H] | 110.9
- C-H: C#CC=C[CH]NC(C)=O + [H] | 76.4
- N-H: C#CC=CC[N]C(C)=O + [H] | 108.5
- C-H: C#CC=CCNC([CH2])=O + [H] | 98.5

### COCC1CSCS1

- C-O: [CH3] + [O]CC1CSCS1 | 83.1
- C-O: C[O] + [CH2]C1CSCS1 | 85.4
- C-C: [CH2]OC + [CH]1CSCS1 | 79.3
- C-H: [CH2]OCC1CSCS1 + [H] | 97.1
- C-H: CO[CH]C1CSCS1 + [H] | 95.5
- C-H: COC[C]1CSCS1 + [H] | 92.6
- C-H: COCC1[CH]SCS1 + [H] | 92.4
- C-H: COCC1CS[CH]S1 + [H] | 86.5

### C=CCC(C=C)NC=CCO

- C-C: [CH]=C + [CH2]C(C=C)NC=CCO | 102.0
- C-C: [CH2]C=C + C=C[CH]NC=CCO | 54.7
- C-C: C=CC[CH]NC=CCO + [CH]=C | 91.2
- C-N: C=C[CH]CC=C + [NH]C=CCO | 58.4
- C-N: C=CCC([NH])C=C + [CH]=CCO | 101.3
- C-C: [CH]=CNC(C=C)CC=C + [CH2]O | 99.9
- C-O: [CH2]C=CNC(C=C)CC=C + [OH] | 76.5
- C-H: [CH]=CCC(C=C)NC=CCO + [H] | 111.2
- C-H: C=[C]CC(C=C)NC=CCO + [H] | 107.9
- C-H: C=C[CH]C(C=C)NC=CCO + [H] | 86.6
- C-H: C=CC[C](C=C)NC=CCO + [H] | 80.5
- C-H: C=[C]C(CC=C)NC=CCO + [H] | 109.0
- C-H: [CH]=CC(CC=C)NC=CCO + [H] | 110.6
- N-H: C=CCC(C=C)[N]C=CCO + [H] | 86.1
- C-H: C=CCC(C=C)N[C]=CCO + [H] | 107.7
- C-H: C=CCC(C=C)NC=[C]CO + [H] | 112.0
- C-H: C=CCC(C=C)NC=C[CH]O + [H] | 81.6
- O-H: C=CCC(C=C)NC=CC[O] + [H] | 104.4